Calculated geometry and vibrations of Nc1ccc(/C=C(/O)CCc2ccccc2)cc1, C16H17NO (isolated molecules, Å, at the energy minimum):

35
Nc1ccc(/C=C(/O)CCc2ccccc2)cc1
N -2.4853 -0.8638 -3.5917
C -1.9805 -0.1808 -2.4788
C -2.7145 -0.1085 -1.2947
C -2.2372 0.6181 -0.2118
C -1.0088 1.2796 -0.2644
C -0.4567 2.0346 0.8753
C -0.2652 1.5571 2.1117
O 0.3036 2.3104 3.1088
C -0.5173 0.1665 2.5918
C 0.7896 -0.6417 2.6858
C 1.4065 -0.8632 1.3322
C 0.8729 -1.8140 0.4604
C 1.4010 -1.9912 -0.8119
C 2.4759 -1.2155 -1.2347
C 3.0143 -0.2637 -0.3772
C 2.4803 -0.0899 0.8966
C -0.2941 1.2183 -1.4633
C -0.7668 0.5034 -2.5531
H -1.7759 -1.1733 -4.2352
H -3.1117 -1.6164 -3.3588
H -3.6724 -0.6094 -1.2293
H -2.8364 0.6810 0.6871
H -0.1143 3.0454 0.6675
H 0.5003 3.1834 2.7592
H -0.9828 0.2180 3.5773
H -1.2010 -0.3413 1.9170
H 1.4909 -0.1194 3.3363
H 0.5647 -1.6029 3.1508
H 0.0321 -2.4171 0.7812
H 0.9735 -2.7317 -1.4737
H 2.8895 -1.3525 -2.2240
H 3.8503 0.3428 -0.6975
H 2.8992 0.6549 1.5613
H 0.6636 1.7177 -1.5336
H -0.1869 0.4654 -3.4667

Vibrational wavenumbers, cm⁻¹: 18, 39, 46, 56, 79, 107, 127, 182, 205, 263, 311, 326, 337, 354, 364, 406, 408, 418, 439, 471, 496, 518, 552, 587, 628, 634, 640, 654, 708, 730, 755, 780, 782, 817, 826, 829, 849, 855, 889, 917, 953, 956, 972, 972, 983, 1000, 1019, 1033, 1035, 1050, 1090, 1097, 1142, 1149, 1172, 1197, 1197, 1212, 1220, 1229, 1237, 1286, 1301, 1321, 1331, 1348, 1354, 1363, 1370, 1441, 1463, 1484, 1486, 1498, 1533, 1558, 1624, 1632, 1654, 1655, 1673, 1723, 3047, 3060, 3099, 3115, 3136, 3163, 3165, 3166, 3168, 3181, 3184, 3186, 3190, 3203, 3563, 3664, 3820
Zero-point energy: 769 kJ/mol
Entropy at 298.15 K (vibrations below 60 cm^-1 counted as 60): 535.2 J/(mol K)
Rotational constants (GHz): 0.573, 0.374, 0.281